**Bonds broken and formed, calculated (gas phase, 298.15 K, bond dissociation enthalpies in kJ/mol, ±2 kJ/mol)**

O=CCC(O)C1CO1 + chloromethane, CCl → propanal, CCC=O + OC(Cl)C1CO1: ΔH -11.1 kJ/mol
  broken: C-C in O=CCC(O)C1CO1 325.0, C-Cl in chloromethane, CCl 349.7
  formed: C-C in propanal, CCC=O 349.2, C-Cl in OC(Cl)C1CO1 336.6